## Bond dissociation enthalpies (calculated, isolated molecules, 298.15 K, machine-learned potential, ±2 kJ/mol)

### CC(=O)C(=O)CCC(=O)C#N

{"bond": "C-C", "radicals_formed": "CC(=O)C(=O)CC[C]=O + [C]#N", "bond_dissociation_enthalpy_kj_per_mol": 445}
{"bond": "C-H", "radicals_formed": "[CH2]C(=O)C(=O)CCC(=O)C#N + hydrogen atom, [H]", "bond_dissociation_enthalpy_kj_per_mol": 398}
{"bond": "C-H", "radicals_formed": "CC(=O)C(=O)[CH]CC(=O)C#N + hydrogen atom, [H]", "bond_dissociation_enthalpy_kj_per_mol": 391}
{"bond": "C-H", "radicals_formed": "CC(=O)C(=O)C[CH]C(=O)C#N + hydrogen atom, [H]", "bond_dissociation_enthalpy_kj_per_mol": 389}
{"bond": "C-C", "radicals_formed": "[CH2]CC(=O)C(C)=O + N#C[C]=O", "bond_dissociation_enthalpy_kj_per_mol": 370}
{"bond": "C-C", "radicals_formed": "methyl radical, [CH3] + N#CC(=O)CCC(=O)[C]=O", "bond_dissociation_enthalpy_kj_per_mol": 360}
{"bond": "C-C", "radicals_formed": "CC(=O)[C]=O + [CH2]CC(=O)C#N", "bond_dissociation_enthalpy_kj_per_mol": 356}
{"bond": "C-C", "radicals_formed": "[CH2]C(=O)C(C)=O + [CH2]C(=O)C#N", "bond_dissociation_enthalpy_kj_per_mol": 324}
{"bond": "C-C", "radicals_formed": "acetyl radical, C[C]=O + N#CC(=O)CC[C]=O", "bond_dissociation_enthalpy_kj_per_mol": 315}

### CC(=O)C(=O)CCC(=O)C(F)F

{"bond": "C-F", "radicals_formed": "CC(=O)C(=O)CCC(=O)[CH]F + fluorine atom, [F]", "bond_dissociation_enthalpy_kj_per_mol": 451}
{"bond": "C-H", "radicals_formed": "[CH2]C(=O)C(=O)CCC(=O)C(F)F + hydrogen atom, [H]", "bond_dissociation_enthalpy_kj_per_mol": 398}
{"bond": "C-H", "radicals_formed": "CC(=O)C(=O)CCC(=O)[C](F)F + hydrogen atom, [H]", "bond_dissociation_enthalpy_kj_per_mol": 394}
{"bond": "C-H", "radicals_formed": "CC(=O)C(=O)C[CH]C(=O)C(F)F + hydrogen atom, [H]", "bond_dissociation_enthalpy_kj_per_mol": 391}
{"bond": "C-H", "radicals_formed": "CC(=O)C(=O)[CH]CC(=O)C(F)F + hydrogen atom, [H]", "bond_dissociation_enthalpy_kj_per_mol": 388}
{"bond": "C-C", "radicals_formed": "[CH2]CC(=O)C(C)=O + O=[C]C(F)F", "bond_dissociation_enthalpy_kj_per_mol": 370}
{"bond": "C-C", "radicals_formed": "methyl radical, [CH3] + O=[C]C(=O)CCC(=O)C(F)F", "bond_dissociation_enthalpy_kj_per_mol": 359}
{"bond": "C-C", "radicals_formed": "CC(=O)[C]=O + [CH2]CC(=O)C(F)F", "bond_dissociation_enthalpy_kj_per_mol": 356}
{"bond": "C-C", "radicals_formed": "CC(=O)C(=O)CC[C]=O + F[CH]F", "bond_dissociation_enthalpy_kj_per_mol": 348}
{"bond": "C-C", "radicals_formed": "[CH2]C(=O)C(C)=O + [CH2]C(=O)C(F)F", "bond_dissociation_enthalpy_kj_per_mol": 325}
{"bond": "C-C", "radicals_formed": "acetyl radical, C[C]=O + O=[C]CCC(=O)C(F)F", "bond_dissociation_enthalpy_kj_per_mol": 314}